# Bond lengths and angles (calculated, gas phase, atoms numbered as in the SMILES, hydrogens last)

## NCC[C@@H](O)C[N+](=O)[O-]

bond,length (Å)
N1-C2,1.471
C2-C3,1.522
C3-C4,1.523
C4-O5,1.411
C4-C6,1.522
C6-N7,1.487
N7=O8,1.223
N7-O9,1.222
N1-H10,1.012
N1-H11,1.011
C2-H12,1.093
C2-H13,1.091
C3-H14,1.094
C3-H15,1.092
C4-H16,1.097
O5-H17,0.973
C6-H18,1.085
C6-H19,1.084

angle,value (degrees)
N1-C2-C3,110.5
C2-C3-C4,112.5
C3-C4-O5,112.6
C3-C4-C6,112.3
O5-C4-C6,104.3
C4-C6-N7,109.9
C6-N7-O8,117.9
C6-N7-O9,117.0
O8-N7-O9,125.1

## O=C(C[C@@H](O)CC1CC1)OO

bond,length (Å)
O1=C2,1.212
C2-C3,1.498
C3-C4,1.528
C4-O5,1.416
C4-C6,1.520
C6-C7,1.505
C7-C8,1.500
C8-C9,1.504
C2-O10,1.341
O10-O11,1.439
C9-C7,1.505
C3-H12,1.091
C3-H13,1.090
C4-H14,1.096
O5-H15,0.963
C6-H16,1.091
C6-H17,1.093
C7-H18,1.081
C8-H19,1.079
C8-H20,1.080
C9-H21,1.081
C9-H22,1.080
O11-H23,0.980

angle,value (degrees)
O1-C2-C3,126.8
O1-C2-O10,121.7
C3-C2-O10,111.4
C2-C3-C4,111.4
C3-C4-O5,110.9
C3-C4-C6,112.1
O5-C4-C6,107.1
C4-C6-C7,113.8
C6-C7-C8,119.0
C6-C7-C9,120.1
C8-C7-C9,60.1
C7-C8-C9,60.1
C8-C9-C7,59.8
C2-O10-O11,110.8